**Conformers of CC(=O)c1cccc(F)n1, calculated (gas phase, atoms numbered as in the SMILES, hydrogens last, ±0.4 kJ/mol)**

conformer,shape,energy above the lowest (kJ/mol)
1,C1-C2-C4-C5 -179°,0.00
2,C1-C2-C4-C5 6°,22.89